Calculated heats of reaction (isolated molecules, 298.15 K, ±0.9 kcal/mol):

reaction: heat of reaction (kcal/mol)
O=[N+]([O-])c1ccccc1Cc1c[nH]c2cc(Cl)ccc12 + water (O) ⇌ Clc1ccc2c(Cc3ccccc3)c[nH]c2c1 + nitric acid (O[N+](=O)[O-]): 29.3
O=[N+]([O-])c1[nH]c2cc(Cl)ccc2c1Cl + water (O) ⇌ Clc1ccc2c(Cl)c[nH]c2c1 + nitric acid (O[N+](=O)[O-]): 26.2